**Electron affinities of radicals (computed, gas phase, 298.15 K, ±0.5 kcal/mol)**

| radical | anion | electron affinity (kcal/mol) |
| --- | --- | --- |
| [NH]c1nc(CO)c[nH]1 | [NH-]c1nc(CO)c[nH]1 | 40.7 |
| Nc1nc(C[O])c[nH]1 | Nc1nc(C[O-])c[nH]1 | 41.8 |
| NC1=NC(CO)=C[N]1 | Nc1nc(CO)c[n-]1 | 48.8 |
| [O]C1COOC1 | [O-]C1COOC1 | 57.1 |